# Chair cut from gold, Au58, computed

Root-mean-square spreads of the atoms along three axes (Å): as cut 4.9 × 3.7 × 3.0, relaxed 3.2 × 2.9 × 2.2

Energy released: 44.6 eV, error not measured

---

# Gate cut from diamond, C8H12, heated, 1.5 ps at each temperature

temperature (K)  bonds left from before heating  pieces  outcome
300              100%                            1       bends but holds
700              100%                            1       bends but holds
1100             100%                            1       bends but holds
1600             100%                            1       bends but holds
2200             100%                            1       bends but holds

---

# Rocket cut from magnesium oxide, Mg20O20

Root-mean-square spreads of the atoms along three axes (Å): as cut 5.0 × 2.0 × 1.7, relaxed 5.2 × 1.4 × 1.2

Energy released: 28.0 eV, ±2%

---

# Skateboard cut from table salt, Na35Cl35, heated, 1.5 ps at each temperature

| temperature (K) | bonds left from before heating | pieces | outcome |
| --- | --- | --- | --- |
| 300 | 100% | 1 | holds its shape |
| 700 | 97% | 1 | holds its shape |
| 1100 | 74% | 1 | rearranges |
| 1600 | 52% | 1 | loses its order |
| 2200 | 26% | 3 | loses its order and sheds a piece |

Pieces at the end of 2200 K: Na29Cl29, Na5Cl5 and NaCl

---

# Snowman cut from calcium oxide, Ca17O17, heated, 1.5 ps at each temperature

| temperature (K) | bonds left from before heating | pieces | outcome |
| --- | --- | --- | --- |
| 300 | 98% | 1 | bends but holds |
| 700 | 95% | 1 | bends but holds |
| 1100 | 95% | 1 | bends but holds |
| 1600 | 90% | 1 | bends but holds |
| 2200 | 87% | 1 | bends but holds |

---

# Tree cut from silicon carbide, C9H28Si8, heated, 1.5 ps at each temperature

temperature (K),bonds left from before heating,pieces,outcome
300,100%,1,bends but holds
700,100%,1,bends but holds
1100,100%,1,bends but holds
1600,100%,1,bends but holds
2200,100%,1,bends but holds

Relaxed (Å):
C -3.20 -3.73 4.90
Si -1.62 -3.94 5.89
Si -3.01 -1.99 4.24
Si -2.42 -1.97 8.19
Si -1.79 2.37 4.33
C -1.43 -2.21 6.60
C -1.83 -1.18 5.48
C -1.34 -1.38 9.58
C -1.01 0.92 3.44
C -0.96 1.31 8.03
C -0.57 3.10 5.53
Si -0.36 -0.40 4.61
Si -0.20 0.08 9.24
Si 0.22 1.88 6.71
C 1.49 -0.48 8.67
C 0.88 0.41 5.75
Si 1.90 -0.71 6.85
H -3.33 -4.48 4.12
H -4.06 -3.78 5.58
H -0.50 -4.24 4.97
H -1.67 -4.98 6.93
H -2.43 -2.02 2.88
H -4.29 -1.25 4.16
H -3.49 -0.97 7.92
H -3.10 -3.23 8.58
H -2.25 3.39 3.36
H -2.99 1.90 5.08
H -0.39 -2.09 6.90
H -2.39 -0.34 5.91
H -1.99 -1.11 10.42
H -0.72 -2.21 9.93
H -1.72 0.48 2.74
H -0.17 1.30 2.85
H -1.84 0.87 7.56
H -1.31 2.18 8.59
H -1.04 3.91 6.10
H 0.24 3.56 4.94
H 0.34 -1.47 3.85
H 0.00 0.79 10.53
H 1.36 2.54 7.39
H 1.78 -1.38 9.21
H 2.18 0.30 9.02
H 1.61 0.84 5.04
H 3.33 -0.38 6.66
H 1.73 -2.13 6.47